# Conformers, computed (gas phase, atoms numbered as in the SMILES, hydrogens last, ±0.004 eV)

## OC[C@H](/N=N/[C@@H]1CCO[C@@H]2CCC[C@@H]12)n1nc(Cl)cc1Cl

conformer	shape	relative energy (eV)
1	H22-O1-C2-C3 61°; O1-C2-C3-N4 57°; C2-C3-N4-N5 -120°; N4-N5-C6-C7 -121°; C2-C3-N15-N16 31°; N5 on C6 equatorial; C11 on C10 equatorial; C13 on C14 equatorial; hydrogen bond O1-H···N16 2.05 Å	0.000
2	H22-O1-C2-C3 61°; O1-C2-C3-N4 56°; C2-C3-N4-N5 -125°; N4-N5-C6-C7 102°; C2-C3-N15-N16 31°; N5 on C6 equatorial; C11 on C10 equatorial; C13 on C14 equatorial; hydrogen bond O1-H···N16 2.05 Å	0.057
3	H22-O1-C2-C3 -74°; O1-C2-C3-N4 -178°; C2-C3-N4-N5 -121°; N4-N5-C6-C7 112°; C2-C3-N15-N16 23°; N5 on C6 equatorial; C11 on C10 equatorial; C13 on C14 equatorial; hydrogen bond O1-H···N16 2.26 Å	0.081
4	H22-O1-C2-C3 58°; O1-C2-C3-N4 -63°; C2-C3-N4-N5 -137°; N4-N5-C6-C7 -120°; C2-C3-N15-N16 -126°; N5 on C6 equatorial; C11 on C10 equatorial; C13 on C14 equatorial	0.192
5	H22-O1-C2-C3 -154°; O1-C2-C3-N4 -173°; C2-C3-N4-N5 -6°; N4-N5-C6-C7 -133°; C2-C3-N15-N16 56°; N5 on C6 equatorial; C11 on C10 equatorial; C13 on C14 equatorial	0.218

## OC[C@H](NC(F)(F)F)c1coc(Oc2ccc3nsnc3c2)c1

conformer	shape	relative energy (eV)
1	H24-O1-C2-C3 -55°; O1-C2-C3-N4 53°; C2-C3-N4-C5 97°; C3-N4-C5-F6 178°; C2-C3-C9-C10 -127°	0.000
2	H24-O1-C2-C3 47°; O1-C2-C3-N4 -58°; C2-C3-N4-C5 154°; C3-N4-C5-F6 58°; C2-C3-C9-C10 -119°; hydrogen bond O1-H···N4 2.30 Å	0.003
3	H24-O1-C2-C3 50°; O1-C2-C3-N4 -57°; C2-C3-N4-C5 139°; C3-N4-C5-F6 175°; C2-C3-C9-C10 26°	0.006
4	H24-O1-C2-C3 49°; O1-C2-C3-N4 -58°; C2-C3-N4-C5 148°; C3-N4-C5-F6 -65°; C2-C3-C9-C10 -120°	0.006
5	H24-O1-C2-C3 -55°; O1-C2-C3-N4 53°; C2-C3-N4-C5 98°; C3-N4-C5-F6 -62°; C2-C3-C9-C10 -134°	0.011

## OC[C@H](N[C@H]1CCC[C@H]2CCC[C@H]3CCC[C@]321)c1cncnn1

conformer	shape	relative energy (eV)
1	H24-O1-C2-C3 -72°; O1-C2-C3-N4 -57°; C2-C3-N4-C5 145°; C3-N4-C5-C6 63°; C2-C3-C18-C19 90°; N4 on C5 equatorial; C10 on C9 equatorial; C16 on C17 axial; C13 on C17 equatorial; C8 on C9 equatorial; C14 on C13 equatorial; C16 on C17 axial; C5 on C17 equatorial; hydrogen bond N4-H···O1 2.26 Å	0.000
2	H24-O1-C2-C3 59°; O1-C2-C3-N4 55°; C2-C3-N4-C5 -177°; C3-N4-C5-C6 100°; C2-C3-C18-C19 -139°; hydrogen bond O1-H···N23 2.07 Å	0.009
3	H24-O1-C2-C3 180°; O1-C2-C3-N4 -58°; C2-C3-N4-C5 145°; C3-N4-C5-C6 63°; C2-C3-C18-C19 93°; N4 on C5 equatorial; C10 on C9 equatorial; C16 on C17 axial; C13 on C17 equatorial; C8 on C9 equatorial; C14 on C13 equatorial; C16 on C17 axial; C5 on C17 equatorial; hydrogen bond N4-H···O1 2.20 Å	0.016
4	H24-O1-C2-C3 38°; O1-C2-C3-N4 -55°; C2-C3-N4-C5 165°; C3-N4-C5-C6 91°; C2-C3-C18-C19 62°; hydrogen bond O1-H···N4 2.17 Å	0.081
5	H24-O1-C2-C3 179°; O1-C2-C3-N4 -64°; C2-C3-N4-C5 -54°; C3-N4-C5-C6 97°; C2-C3-C18-C19 -158°	0.123

## OC[C@H](N[C@H]1CCC[C@@H]2CCC[C@@H]3CCC[C@]231)c1cncnn1

conformer	shape	relative energy (eV)
1	H24-O1-C2-C3 59°; O1-C2-C3-N4 68°; C2-C3-N4-C5 -69°; C3-N4-C5-C6 103°; C2-C3-C18-C19 -154°; N4 on C5 axial; C10 on C9 equatorial; C16 on C17 axial; C13 on C17 equatorial; C8 on C9 equatorial; C14 on C13 equatorial; C16 on C17 axial; C5 on C17 equatorial; hydrogen bond O1-H···N23 2.02 Å	0.000
2	H24-O1-C2-C3 71°; O1-C2-C3-N4 53°; C2-C3-N4-C5 59°; C3-N4-C5-C6 59°; C2-C3-C18-C19 -170°; hydrogen bond O1-H···N23 2.14 Å	0.045
3	H24-O1-C2-C3 -70°; O1-C2-C3-N4 -174°; C2-C3-N4-C5 65°; C3-N4-C5-C6 66°; C2-C3-C18-C19 175°; hydrogen bond O1-H···N23 2.13 Å	0.062
4	H24-O1-C2-C3 -71°; O1-C2-C3-N4 -57°; C2-C3-N4-C5 143°; C3-N4-C5-C6 73°; C2-C3-C18-C19 80°; hydrogen bond N4-H···O1 2.28 Å	0.152
5	H24-O1-C2-C3 172°; O1-C2-C3-N4 60°; C2-C3-N4-C5 160°; C3-N4-C5-C6 127°; C2-C3-C18-C19 79°	0.248

## OC[C@H](NO)[C@@H](CSc1cccc2ncccc12)c1cc[nH]c1

conformer	shape	relative energy (eV)
1	H24-O1-C2-C3 40°; O1-C2-C3-N4 -59°; C2-C3-N4-O5 -75°; C3-N4-O5-H29 128°; C2-C3-C6-C7 50°	0.000
2	H24-O1-C2-C3 -163°; O1-C2-C3-N4 62°; C2-C3-N4-O5 60°; C3-N4-O5-H29 126°; C2-C3-C6-C7 -175°	0.032
3	H24-O1-C2-C3 -72°; O1-C2-C3-N4 -60°; C2-C3-N4-O5 147°; C3-N4-O5-H29 135°; C2-C3-C6-C7 166°; hydrogen bond N4-H···O1 2.27 Å	0.084
4	H24-O1-C2-C3 71°; O1-C2-C3-N4 175°; C2-C3-N4-O5 175°; C3-N4-O5-H29 -124°; C2-C3-C6-C7 -74°	0.110
5	H24-O1-C2-C3 -175°; O1-C2-C3-N4 62°; C2-C3-N4-O5 62°; C3-N4-O5-H29 122°; C2-C3-C6-C7 84°	0.163

## OC[C@H](NO)c1ccc2nncnc2c1

conformer	shape	relative energy (eV)
1	H16-O1-C2-C3 164°; O1-C2-C3-N4 -59°; C2-C3-N4-O5 -58°; C3-N4-O5-H21 -121°; C2-C3-C6-C7 -177°	0.000
2	H16-O1-C2-C3 47°; O1-C2-C3-N4 -81°; C2-C3-N4-O5 63°; C3-N4-O5-H21 -136°; C2-C3-C6-C7 -90°; hydrogen bond O1-H···O5 2.05 Å	0.002
3	H16-O1-C2-C3 47°; O1-C2-C3-N4 -81°; C2-C3-N4-O5 63°; C3-N4-O5-H21 -136°; C2-C3-C6-C7 66°; hydrogen bond O1-H···O5 2.03 Å	0.003
4	H16-O1-C2-C3 68°; O1-C2-C3-N4 63°; C2-C3-N4-O5 -172°; C3-N4-O5-H21 -125°; C2-C3-C6-C7 -81°	0.019
5	H16-O1-C2-C3 45°; O1-C2-C3-N4 -61°; C2-C3-N4-O5 175°; C3-N4-O5-H21 -124°; C2-C3-C6-C7 62°	0.021